## Conformers (calculated, isolated molecules, atoms numbered as in the SMILES, hydrogens last, from a machine-learned potential, ±0.1 kcal/mol)

### CO[C@@H]1C[C@H]([C@H](NC(=O)c2ccccn2)c2cccnc2)CCS1

conformer: shape | ΔE (kcal/mol)
1: C1-O2-C3-C4 -168°; C4-C5-C6-N7 -63°; C5-C6-N7-C8 115°; C6-N7-C8-O9 3°; N7-C8-C10-C11 -180°; O2 on C3 equatorial; C6 on C5 equatorial | 0.00
2: C1-O2-C3-C4 -169°; C4-C5-C6-N7 174°; C5-C6-N7-C8 149°; C6-N7-C8-O9 -6°; N7-C8-C10-C11 177° | 1.80
3: C1-O2-C3-C4 -168°; C4-C5-C6-N7 66°; C5-C6-N7-C8 78°; C6-N7-C8-O9 -2°; N7-C8-C10-C11 -179° | 1.88
4: C1-O2-C3-C4 -169°; C4-C5-C6-N7 175°; C5-C6-N7-C8 144°; C6-N7-C8-O9 -7°; N7-C8-C10-C11 177° | 2.05
5: C1-O2-C3-C4 -167°; C4-C5-C6-N7 67°; C5-C6-N7-C8 80°; C6-N7-C8-O9 0°; N7-C8-C10-C11 -178° | 2.28

### [SiH3]CCc1ccco1

1: Si1-C2-C3-C4 178°; C2-C3-C4-C5 115° | 0.00
2: Si1-C2-C3-C4 -57°; C2-C3-C4-C5 -100° | 0.42